## Calculated conformers (gas phase, atoms numbered as in the SMILES, hydrogens last, from a machine-learned potential, ±0.004 eV)

### CCc1ccc(-c2ccc(C#N)cc2)[nH]1

conformer,shape,energy above the lowest (eV)
1,C1-C2-C3-C4 5°; C5-C6-C7-C8 20°,0.000
2,C1-C2-C3-C4 107°; C5-C6-C7-C8 15°,0.004
3,C1-C2-C3-C4 -58°; C5-C6-C7-C8 159°,0.029

### CCc1ccc(-c2ccc(C)cc2)[nH]1

conformer,shape,energy above the lowest (eV)
1,C1-C2-C3-C4 0°; C5-C6-C7-C8 -159°,0.000
2,C1-C2-C3-C4 -114°; C5-C6-C7-C8 25°,0.003

### CCc1ccc(-c2ccc(N)cc2)[nH]1

conformer,shape,energy above the lowest (eV)
1,C1-C2-C3-C4 110°; C5-C6-C7-C8 153°; C9-C10-N11-H24 -155°,0.000
2,C1-C2-C3-C4 114°; C5-C6-C7-C8 -153°; C9-C10-N11-H24 -28°,0.001
3,C1-C2-C3-C4 -5°; C5-C6-C7-C8 -158°; C9-C10-N11-H24 -28°,0.002
4,C1-C2-C3-C4 -111°; C5-C6-C7-C8 26°; C9-C10-N11-H24 27°,0.002

### CCc1ccc(B(O)O)[nH]1

conformer,shape,energy above the lowest (eV)
1,C1-C2-C3-C4 110°; C5-C6-B7-O8 0°; C6-B7-O8-H18 0°; C6-B7-O9-H19 180°,0.000
2,C1-C2-C3-C4 111°; C5-C6-B7-O8 -1°; C6-B7-O8-H18 180°; C6-B7-O9-H19 180°,0.149
3,C1-C2-C3-C4 110°; C5-C6-B7-O8 -1°; C6-B7-O8-H18 180°; C6-B7-O9-H19 -1°,0.174

### CCc1ccc(CC(=O)O)[nH]1

conformer,shape,energy above the lowest (eV)
1,C1-C2-C3-C4 111°; C5-C6-C7-C8 -141°; C6-C7-C8-O9 -43°; C7-C8-O10-H21 178°; hydrogen bond N11-H···O9 2.22 Å,0.000
2,C1-C2-C3-C4 114°; C5-C6-C7-C8 141°; C6-C7-C8-O9 43°; C7-C8-O10-H21 -178°; hydrogen bond N11-H···O9 2.22 Å,0.002
3,C1-C2-C3-C4 -50°; C5-C6-C7-C8 -144°; C6-C7-C8-O9 -37°; C7-C8-O10-H21 177°; hydrogen bond N11-H···O9 2.22 Å,0.031
4,C1-C2-C3-C4 113°; C5-C6-C7-C8 -124°; C6-C7-C8-O9 113°; C7-C8-O10-H21 179°,0.055
5,C1-C2-C3-C4 113°; C5-C6-C7-C8 123°; C6-C7-C8-O9 -112°; C7-C8-O10-H21 -179°,0.056

### CCc1ccc(COC)[nH]1

conformer,shape,energy above the lowest (eV)
1,C1-C2-C3-C4 113°; C5-C6-C7-O8 -126°; C6-C7-O8-C9 66°,0.000
2,C1-C2-C3-C4 108°; C5-C6-C7-O8 127°; C6-C7-O8-C9 -66°,0.002
3,C1-C2-C3-C4 115°; C5-C6-C7-O8 139°; C6-C7-O8-C9 177°,0.044
4,C1-C2-C3-C4 109°; C5-C6-C7-O8 -143°; C6-C7-O8-C9 -175°,0.045